Conformers, calculated (isolated molecules, atoms numbered as in the SMILES, hydrogens last, ±0.4 kJ/mol)

**C[Si](C)(C)[C@@H]1OCC[C@@H](/N=N/c2ccccc2)[C@H]1F**

| conformer | shape | ΔE (kJ/mol) |
| --- | --- | --- |
| 1 | C1-Si2-C5-O6 74°; C8-C9-N10-N11 -117°; N10-N11-C12-C13 3°; Si2 on C5 equatorial; N10 on C9 axial; F19 on C18 equatorial | 0.00 |
| 2 | C1-Si2-C5-O6 66°; C8-C9-N10-N11 -116°; N10-N11-C12-C13 -174°; Si2 on C5 equatorial; N10 on C9 axial; F19 on C18 equatorial | 0.10 |
| 3 | C1-Si2-C5-O6 78°; C8-C9-N10-N11 -113°; N10-N11-C12-C13 -169°; Si2 on C5 equatorial; N10 on C9 axial; F19 on C18 equatorial | 0.20 |
| 4 | C1-Si2-C5-O6 67°; C8-C9-N10-N11 -119°; N10-N11-C12-C13 -4° | 14.28 |
| 5 | C1-Si2-C5-O6 -53°; C8-C9-N10-N11 -108°; N10-N11-C12-C13 -173° | 14.34 |

**C[Si](C)(C)[C@@H]1OCC[C@H](/N=N/c2ccccc2)[C@@H]1F**

| conformer | shape | ΔE (kJ/mol) |
| --- | --- | --- |
| 1 | C1-Si2-C5-O6 47°; C8-C9-N10-N11 128°; N10-N11-C12-C13 -3°; Si2 on C5 equatorial; N10 on C9 equatorial; F19 on C18 axial | 0.00 |
| 2 | C1-Si2-C5-O6 172°; C8-C9-N10-N11 121°; N10-N11-C12-C13 -5°; Si2 on C5 equatorial; N10 on C9 equatorial; F19 on C18 axial | 0.03 |
| 3 | C1-Si2-C5-O6 177°; C8-C9-N10-N11 118°; N10-N11-C12-C13 1° | 18.61 |

**C=C(Cc1cnnc2nn[nH]c12)c1[nH]ccc1C**

| conformer | shape | ΔE (kJ/mol) |
| --- | --- | --- |
| 1 | C1-C2-C3-C4 99°; C2-C3-C4-C5 -118°; C1-C2-C13-N14 -48° | 0.00 |
| 2 | C1-C2-C3-C4 101°; C2-C3-C4-C5 -116°; C1-C2-C13-N14 -52° | 0.10 |
| 3 | C1-C2-C3-C4 99°; C2-C3-C4-C5 -118°; C1-C2-C13-N14 142° | 3.82 |